## Isomers, calculated (gas phase, 298.15 K)

### C9H10ClN3O3S (±1.1 kJ/mol)

isomer	ΔH relative to the lowest isomer listed (kJ/mol)
C#Cn1nc(O)c2c1CN[C@@H](S(C)(=O)=O)[C@@H]2Cl	0.0
C#Cn1nc(O)c2c1CN[C@@H](S(C)(=O)=O)[C@H]2Cl	6.0

### C13H12BrF3O (±3 kJ/mol)

isomer	ΔH relative to the lowest isomer listed (kJ/mol)
C=C[C@@H](Br)OC/C=C/c1ccc(C(F)(F)F)cc1	0.0
C=C[C@@H](OC/C=C\Br)c1ccc(C(F)(F)F)cc1	28.7

### C10H18O (±0.9 kJ/mol)

isomer	ΔH relative to the lowest isomer listed (kJ/mol)
COC/C=C/C=C/C(C)(C)C	0.0
COC/C=C\C=C\C(C)(C)C	6.0
COC/C=C/C=C\C(C)(C)C	17.1
COC/C=C\C=C/C(C)(C)C	24.8

### C8H13NO (±0.8 kJ/mol)

isomer	ΔH relative to the lowest isomer listed (kJ/mol)
CC(=O)/N=C/C=C/C(C)C	0.0
CC(=O)/N=C\C=C\C(C)C	7.3
CC(=O)/N=C/C=C\C(C)C	7.8
CC(=O)/N=C\C=C/C(C)C	16.1

### C9H7F3N2 (±3 kJ/mol)

isomer	ΔH relative to the lowest isomer listed (kJ/mol)
Cc1nc2ccc(C(F)(F)F)cc2[nH]1	0.0
Nc1ccc2c(C(F)(F)F)c[nH]c2c1	29.6
Cc1ccc2nc(C(F)(F)F)[nH]c2c1	31.7
Nc1cccc2cc(C(F)(F)F)[nH]c12	39.9
Nc1c[nH]c2cc(C(F)(F)F)ccc12	47.4
C#Cc1cc(CN)cc(C(F)(F)F)n1	252.2

### C13H24N4O6S (±1.4 kJ/mol)

isomer	ΔH relative to the lowest isomer listed (kJ/mol)
NS(=O)(=O)[C@@H]1CCCO[C@@H]2[C@H]1NO[C@@H]2NC(=O)NC1CCOCC1	0.0
NS(=O)(=O)[C@@H]1CCCO[C@@H]2[C@H]1NO[C@H]2NC(=O)NC1CCOCC1	10.8
NS(=O)(=O)[C@@H]1CCCO[C@@H]2[C@@H]1NO[C@@H]2NC(=O)NC1CCOCC1	13.4

### C6H10O3 (±0.8 kJ/mol)

isomer	ΔH relative to the lowest isomer listed (kJ/mol)
O=C[C@@H](O)[C@H](O)C1CC1	0.0
O=C[C@@H](O)[C@@H](O)C1CC1	0.2

### C13H16O2 (±1 kJ/mol)

isomer	ΔH relative to the lowest isomer listed (kJ/mol)
CC(C)(C)c1cccc(/C=C/C(=O)O)c1	0.0
CC(C)(C)c1cccc(/C=C\C(=O)O)c1	20.3